Relaxed molecules: computed positions (Å); atoms in no particular order

atom,x (Å),y (Å),z (Å)
H1,-1.440,1.439,1.746
H2,-1.775,-1.476,-0.900
H3,-1.405,0.829,-0.736
F4,-1.487,-1.776,-2.838
H5,1.171,2.107,2.871
H6,-0.444,2.791,1.220
H7,1.332,1.171,0.540
N8,0.255,1.681,2.920
H9,0.968,-1.856,-2.155
C10,-1.024,-1.906,-1.562
H11,-0.821,-0.895,1.116
C12,0.276,0.872,0.598
H13,0.690,-0.726,1.978
F14,-0.971,-3.242,-1.302
C15,0.353,-1.300,-1.443
H16,-0.124,0.308,-2.807
C17,0.918,-1.484,-0.032
H18,1.385,0.502,-1.935
C19,0.227,-0.598,1.001
H20,-0.263,2.107,-1.090
H21,-0.265,2.199,3.617
H22,1.979,-1.224,-0.063
C23,-0.336,1.060,-0.787
C24,-0.406,1.770,1.619
H25,0.859,-2.533,0.258
C26,0.345,0.180,-1.832

Bonds of each atom but hydrogen, with their lengths:
F4: C10 1.364
N8: H5 1.011, H21 1.012, C24 1.462
C10: H2 1.090, F4 1.364, F14 1.362, C15 1.509
C12: H7 1.099, C19 1.525, C23 1.526, C24 1.521
F14: C10 1.362
C15: H9 1.093, C10 1.509, C17 1.531, C26 1.530
C17: C15 1.531, C19 1.526, H22 1.093, H25 1.090
C19: H11 1.095, C12 1.525, H13 1.089, C17 1.526
C23: H3 1.095, C12 1.526, H20 1.092, C26 1.526
C24: H1 1.093, H6 1.097, N8 1.462, C12 1.521
C26: C15 1.530, H16 1.089, H18 1.094, C23 1.526

SMILES: NC[C@@H]1CC[C@H](C(F)F)CC1

Atoms in the order of the SMILES: N8, C24, C12, C23, C26, C15, C10, F14, F4, C17, C19

---

atom,x (Å),y (Å),z (Å)
C1,-1.743,0.984,0.043
C2,-2.562,2.100,-0.134
H3,-0.642,-1.110,1.213
H4,-0.215,4.396,-0.937
C5,-0.370,1.117,-0.135
H6,1.250,2.417,-0.622
C7,0.042,-1.171,0.367
C8,-0.648,3.445,-0.663
F9,3.194,-2.428,1.874
C10,1.235,-2.070,0.647
H11,-2.192,0.041,0.314
O12,0.536,0.101,0.022
F13,3.114,-0.616,0.724
F14,1.912,-0.817,2.503
H15,-1.056,-1.192,-1.521
C16,0.180,2.347,-0.491
H17,-3.629,1.994,0.004
O18,0.543,-2.468,-1.544
C19,-2.025,3.328,-0.486
C20,2.383,-1.466,1.430
C21,-0.562,-1.882,-0.845
H22,-2.667,4.185,-0.621
C23,1.622,-2.586,-0.734
O24,2.660,-3.048,-1.086
H25,0.891,-2.931,1.224
H26,-1.253,-2.670,-0.545

Bonds of each atom but hydrogen, with their lengths:
C1: C2 1.396, C5 1.391, H11 1.079
C2: C1 1.396, H17 1.081, C19 1.386
C5: C1 1.391, O12 1.370, C16 1.394
C7: H3 1.090, C10 1.520, O12 1.407, C21 1.529
C8: H4 1.080, C16 1.386, C19 1.393
F9: C20 1.334
C10: C7 1.520, C20 1.515, C23 1.524, H25 1.092
O12: C5 1.370, C7 1.407
F13: C20 1.325
F14: C20 1.340
C16: C5 1.394, H6 1.080, C8 1.386
O18: C21 1.433, C23 1.354
C19: C2 1.386, C8 1.393, H22 1.079
C20: F9 1.334, C10 1.515, F13 1.325, F14 1.340
C21: C7 1.529, H15 1.085, O18 1.433, H26 1.090
C23: C10 1.524, O18 1.354, O24 1.189
O24: C23 1.189

Double bond: C23=O24
Aromatic bonds: C1:C2, C1:C5, C2:C19, C5:C16, C8:C16, C8:C19

SMILES: O=C1OC[C@H](Oc2ccccc2)[C@@H]1C(F)(F)F

Atoms in the order of the SMILES: O24, C23, O18, C21, C7, O12, C5, C16, C8, C19, C2, C1, C10, C20, F9, F13, F14